# Conformers (calculated, gas phase, atoms numbered as in the SMILES, hydrogens last, ±0.1 kcal/mol)

## O=C(NCCO)NB(O)O

conformer: shape, energy above the lowest (kcal/mol)
- 1: O1-C2-N3-C4 -12°; C2-N3-C4-C5 -84°; N3-C4-C5-O6 -61°; C4-C5-O6-H16 173°; O1-C2-N7-B8 0°; hydrogen bond O10-H···O1 1.84 Å, 0.00
- 2: O1-C2-N3-C4 -12°; C2-N3-C4-C5 -98°; N3-C4-C5-O6 -57°; C4-C5-O6-H16 -79°; O1-C2-N7-B8 0°; hydrogen bond O10-H···O1 1.85 Å, 0.86
- 3: O1-C2-N3-C4 1°; C2-N3-C4-C5 80°; N3-C4-C5-O6 177°; C4-C5-O6-H16 169°; O1-C2-N7-B8 -180°; hydrogen bond N3-H···O9 2.00 Å, 8.46

## C=C(C)C#CCCCO

- 1: C5-C6-C7-C8 -61°; C6-C7-C8-O9 76°; C7-C8-O9-H21 -53°, 0.00
- 2: C5-C6-C7-C8 63°; C6-C7-C8-O9 63°; C7-C8-O9-H21 -172°, 0.14
- 3: C5-C6-C7-C8 51°; C6-C7-C8-O9 53°; C7-C8-O9-H21 -80°, 0.23
- 4: C5-C6-C7-C8 -65°; C6-C7-C8-O9 -62°; C7-C8-O9-H21 -69°, 0.70
- 5: C5-C6-C7-C8 178°; C6-C7-C8-O9 61°; C7-C8-O9-H21 -179°, 0.79

## O=C(/C=C/[C@H](O)CO)C1CC1

- 1: O1-C2-C3-C4 -1°; C3-C4-C5-O6 3°; C4-C5-O6-H15 -170°; C4-C5-C7-O8 -179°; C5-C7-O8-H18 -166°; hydrogen bond O6-H···O8 2.24 Å, 0.00
- 2: O1-C2-C3-C4 -178°; C3-C4-C5-O6 -115°; C4-C5-O6-H15 51°; C4-C5-C7-O8 60°; C5-C7-O8-H18 56°, 0.63
- 3: O1-C2-C3-C4 172°; C3-C4-C5-O6 8°; C4-C5-O6-H15 71°; C4-C5-C7-O8 -175°; C5-C7-O8-H18 -54°, 0.75
- 4: O1-C2-C3-C4 171°; C3-C4-C5-O6 -142°; C4-C5-O6-H15 -166°; C4-C5-C7-O8 175°; C5-C7-O8-H18 -168°; hydrogen bond O6-H···O8 2.19 Å, 1.18
- 5: O1-C2-C3-C4 10°; C3-C4-C5-O6 -129°; C4-C5-O6-H15 -165°; C4-C5-C7-O8 176°; C5-C7-O8-H18 -164°; hydrogen bond O6-H···O8 2.20 Å, 3.20